Bond dissociation enthalpies, computed (gas phase, 298.15 K, some bonds left out, ±0.5 kcal/mol)

FC(F)COCOCS

{"bond": "C-F", "radicals_formed": "[F] (fluorine atom) + F[CH]COCOCS", "bond_dissociation_enthalpy_kcal_per_mol": 120.5}
{"bond": "C-H", "radicals_formed": "F[C](F)COCOCS + [H] (hydrogen atom)", "bond_dissociation_enthalpy_kcal_per_mol": 102.7}
{"bond": "C-H", "radicals_formed": "FC(F)CO[CH]OCS + [H] (hydrogen atom)", "bond_dissociation_enthalpy_kcal_per_mol": 100.2}
{"bond": "C-H", "radicals_formed": "FC(F)[CH]OCOCS + [H] (hydrogen atom)", "bond_dissociation_enthalpy_kcal_per_mol": 96.2}
{"bond": "C-H", "radicals_formed": "FC(F)COCO[CH]S + [H] (hydrogen atom)", "bond_dissociation_enthalpy_kcal_per_mol": 95.4}
{"bond": "C-C", "radicals_formed": "F[CH]F + [CH2]OCOCS", "bond_dissociation_enthalpy_kcal_per_mol": 91.1}
{"bond": "C-O", "radicals_formed": "[O]CC(F)F + [CH2]OCS", "bond_dissociation_enthalpy_kcal_per_mol": 90.2}
{"bond": "C-O", "radicals_formed": "[CH2]OCC(F)F + [O]CS", "bond_dissociation_enthalpy_kcal_per_mol": 89.5}
{"bond": "S-H", "radicals_formed": "FC(F)COCOC[S] + [H] (hydrogen atom)", "bond_dissociation_enthalpy_kcal_per_mol": 87.1}
{"bond": "C-O", "radicals_formed": "[CH2]C(F)F + [O]COCS", "bond_dissociation_enthalpy_kcal_per_mol": 84.7}
{"bond": "C-O", "radicals_formed": "[O]COCC(F)F + [CH2]S", "bond_dissociation_enthalpy_kcal_per_mol": 79.5}
{"bond": "C-S", "radicals_formed": "[CH2]OCOCC(F)F + [SH] (sulfanyl radical)", "bond_dissociation_enthalpy_kcal_per_mol": 73.1}

CCC1CCCC(SC)N1

{"bond": "C-H", "radicals_formed": "[CH2]CC1CCCC(SC)N1 + [H] (hydrogen atom)", "bond_dissociation_enthalpy_kcal_per_mol": 101.0}
{"bond": "C-H", "radicals_formed": "CCC1[CH]CCC(SC)N1 + [H] (hydrogen atom)", "bond_dissociation_enthalpy_kcal_per_mol": 100.2}
{"bond": "C-H", "radicals_formed": "CCC1CC[CH]C(SC)N1 + [H] (hydrogen atom)", "bond_dissociation_enthalpy_kcal_per_mol": 99.6}
{"bond": "C-H", "radicals_formed": "CCC1C[CH]CC(SC)N1 + [H] (hydrogen atom)", "bond_dissociation_enthalpy_kcal_per_mol": 99.1}
{"bond": "C-H", "radicals_formed": "C[CH]C1CCCC(SC)N1 + [H] (hydrogen atom)", "bond_dissociation_enthalpy_kcal_per_mol": 99.1}
{"bond": "N-H", "radicals_formed": "CCC1CCCC(SC)[N]1 + [H] (hydrogen atom)", "bond_dissociation_enthalpy_kcal_per_mol": 95.6}
{"bond": "C-H", "radicals_formed": "[CH2]SC1CCCC(CC)N1 + [H] (hydrogen atom)", "bond_dissociation_enthalpy_kcal_per_mol": 94.6}
{"bond": "C-H", "radicals_formed": "CC[C]1CCCC(SC)N1 + [H] (hydrogen atom)", "bond_dissociation_enthalpy_kcal_per_mol": 91.6}
{"bond": "C-C", "radicals_formed": "[CH3] (methyl radical) + [CH2]C1CCCC(SC)N1", "bond_dissociation_enthalpy_kcal_per_mol": 89.7}
{"bond": "C-H", "radicals_formed": "CCC1CCC[C](SC)N1 + [H] (hydrogen atom)", "bond_dissociation_enthalpy_kcal_per_mol": 88.3}
{"bond": "C-C", "radicals_formed": "[CH2]C (ethyl radical) + CSC1CCC[CH]N1", "bond_dissociation_enthalpy_kcal_per_mol": 82.8}
{"bond": "C-S", "radicals_formed": "CCC1CCCC([S])N1 + [CH3] (methyl radical)", "bond_dissociation_enthalpy_kcal_per_mol": 73.4}
{"bond": "C-S", "radicals_formed": "CCC1CCC[CH]N1 + C[S]", "bond_dissociation_enthalpy_kcal_per_mol": 67.4}

C#CCC(C)(C)C#C

{"bond": "C-H", "radicals_formed": "[C]#CCC(C)(C)C#C + [H] (hydrogen atom)", "bond_dissociation_enthalpy_kcal_per_mol": 133.3}
{"bond": "C-H", "radicals_formed": "[C]#CC(C)(C)CC#C + [H] (hydrogen atom)", "bond_dissociation_enthalpy_kcal_per_mol": 133.2}
{"bond": "C-C", "radicals_formed": "[C]#C + C#CC([CH2])(C)C", "bond_dissociation_enthalpy_kcal_per_mol": 126.9}
{"bond": "C-C", "radicals_formed": "C#CC[C](C)C + [C]#C", "bond_dissociation_enthalpy_kcal_per_mol": 122.9}
{"bond": "C-H", "radicals_formed": "C#CCC([CH2])(C)C#C + [H] (hydrogen atom)", "bond_dissociation_enthalpy_kcal_per_mol": 103.3}
{"bond": "C-H", "radicals_formed": "C#C[CH]C(C)(C)C#C + [H] (hydrogen atom)", "bond_dissociation_enthalpy_kcal_per_mol": 90.8}
{"bond": "C-C", "radicals_formed": "C#CC[C](C)C#C + [CH3] (methyl radical)", "bond_dissociation_enthalpy_kcal_per_mol": 78.4}
{"bond": "C-C", "radicals_formed": "C#C[CH2] + C#C[C](C)C", "bond_dissociation_enthalpy_kcal_per_mol": 65.8}

C1CCCOCCC1

{"bond": "C-H", "radicals_formed": "[CH]1CCCCOCC1 + [H] (hydrogen atom)", "bond_dissociation_enthalpy_kcal_per_mol": 95.7}
{"bond": "C-H", "radicals_formed": "[CH]1CCCCCOC1 + [H] (hydrogen atom)", "bond_dissociation_enthalpy_kcal_per_mol": 94.8}
{"bond": "C-H", "radicals_formed": "[CH]1CCCOCCC1 + [H] (hydrogen atom)", "bond_dissociation_enthalpy_kcal_per_mol": 94.6}
{"bond": "C-H", "radicals_formed": "[CH]1CCCCCCO1 + [H] (hydrogen atom)", "bond_dissociation_enthalpy_kcal_per_mol": 93.0}

CC(=O)c1ccc2c(C)c[nH]c2c1

{"bond": "C-H", "radicals_formed": "CC(=O)c1ccc2c(C)[c][nH]c2c1 + [H] (hydrogen atom)", "bond_dissociation_enthalpy_kcal_per_mol": 119.1}
{"bond": "C-H", "radicals_formed": "CC(=O)c1c[c]c2c(C)c[nH]c2c1 + [H] (hydrogen atom)", "bond_dissociation_enthalpy_kcal_per_mol": 113.2}
{"bond": "C-H", "radicals_formed": "CC(=O)c1[c]c2[nH]cc(C)c2cc1 + [H] (hydrogen atom)", "bond_dissociation_enthalpy_kcal_per_mol": 112.9}
{"bond": "C-H", "radicals_formed": "CC(=O)c1[c]cc2c(C)c[nH]c2c1 + [H] (hydrogen atom)", "bond_dissociation_enthalpy_kcal_per_mol": 112.2}
{"bond": "C-C", "radicals_formed": "CC(=O)c1ccc2[c]c[nH]c2c1 + [CH3] (methyl radical)", "bond_dissociation_enthalpy_kcal_per_mol": 110.8}
{"bond": "C-C", "radicals_formed": "C[C]=O (acetyl radical) + Cc1c[nH]c2c[c]ccc12", "bond_dissociation_enthalpy_kcal_per_mol": 99.5}
{"bond": "C-H", "radicals_formed": "[CH2]C(=O)c1ccc2c(C)c[nH]c2c1 + [H] (hydrogen atom)", "bond_dissociation_enthalpy_kcal_per_mol": 96.7}
{"bond": "N-H", "radicals_formed": "CC(=O)c1ccc2c(c1)[N]C=C2C + [H] (hydrogen atom)", "bond_dissociation_enthalpy_kcal_per_mol": 91.0}
{"bond": "C-H", "radicals_formed": "[CH2]c1c[nH]c2cc(C(C)=O)ccc12 + [H] (hydrogen atom)", "bond_dissociation_enthalpy_kcal_per_mol": 89.5}
{"bond": "C-C", "radicals_formed": "[CH3] (methyl radical) + Cc1c[nH]c2cc([C]=O)ccc12", "bond_dissociation_enthalpy_kcal_per_mol": 84.4}

CC(=CCC#N)C(C)C

{"bond": "C-H", "radicals_formed": "CC(=[C]CC#N)C(C)C + [H] (hydrogen atom)", "bond_dissociation_enthalpy_kcal_per_mol": 110.2}
{"bond": "C-C", "radicals_formed": "[CH2]C=C(C)C(C)C + [C]#N", "bond_dissociation_enthalpy_kcal_per_mol": 104.4}
{"bond": "C-H", "radicals_formed": "[CH2]C(C)C(C)=CCC#N + [H] (hydrogen atom)", "bond_dissociation_enthalpy_kcal_per_mol": 101.3}
{"bond": "C-C", "radicals_formed": "[CH3] (methyl radical) + CC(C)[C]=CCC#N", "bond_dissociation_enthalpy_kcal_per_mol": 97.8}
{"bond": "C-C", "radicals_formed": "C[C]=CCC#N + C[CH]C (isopropyl radical)", "bond_dissociation_enthalpy_kcal_per_mol": 95.3}
{"bond": "C-C", "radicals_formed": "[CH]=C(C)C(C)C + [CH2]C#N", "bond_dissociation_enthalpy_kcal_per_mol": 93.0}
{"bond": "C-H", "radicals_formed": "[CH2]C(=CCC#N)C(C)C + [H] (hydrogen atom)", "bond_dissociation_enthalpy_kcal_per_mol": 89.2}
{"bond": "C-H", "radicals_formed": "C[C](C)C(C)=CCC#N + [H] (hydrogen atom)", "bond_dissociation_enthalpy_kcal_per_mol": 85.7}
{"bond": "C-H", "radicals_formed": "CC(=C[CH]C#N)C(C)C + [H] (hydrogen atom)", "bond_dissociation_enthalpy_kcal_per_mol": 79.0}
{"bond": "C-C", "radicals_formed": "C[CH]C(C)=CCC#N + [CH3] (methyl radical)", "bond_dissociation_enthalpy_kcal_per_mol": 74.4}

NCC(O)CC(=O)O

{"bond": "O-H", "radicals_formed": "NCC(O)CC([O])=O + [H] (hydrogen atom)", "bond_dissociation_enthalpy_kcal_per_mol": 111.0}
{"bond": "C-O", "radicals_formed": "NCC(O)C[C]=O + [OH] (hydroxyl radical)", "bond_dissociation_enthalpy_kcal_per_mol": 110.4}
{"bond": "O-H", "radicals_formed": "NCC([O])CC(=O)O + [H] (hydrogen atom)", "bond_dissociation_enthalpy_kcal_per_mol": 108.4}
{"bond": "N-H", "radicals_formed": "[NH]CC(O)CC(=O)O + [H] (hydrogen atom)", "bond_dissociation_enthalpy_kcal_per_mol": 101.1}
{"bond": "C-O", "radicals_formed": "NC[CH]CC(=O)O + [OH] (hydroxyl radical)", "bond_dissociation_enthalpy_kcal_per_mol": 97.8}
{"bond": "C-H", "radicals_formed": "NCC(O)[CH]C(=O)O + [H] (hydrogen atom)", "bond_dissociation_enthalpy_kcal_per_mol": 95.7}
{"bond": "C-H", "radicals_formed": "N[CH]C(O)CC(=O)O + [H] (hydrogen atom)", "bond_dissociation_enthalpy_kcal_per_mol": 94.9}
{"bond": "C-H", "radicals_formed": "NC[C](O)CC(=O)O + [H] (hydrogen atom)", "bond_dissociation_enthalpy_kcal_per_mol": 94.9}
{"bond": "C-C", "radicals_formed": "[CH2]C(O)CN + O=[C]O", "bond_dissociation_enthalpy_kcal_per_mol": 94.7}
{"bond": "C-N", "radicals_formed": "[NH2] (amino radical) + [CH2]C(O)CC(=O)O", "bond_dissociation_enthalpy_kcal_per_mol": 88.0}
{"bond": "C-C", "radicals_formed": "NC[CH]O + [CH2]C(=O)O", "bond_dissociation_enthalpy_kcal_per_mol": 83.2}
{"bond": "C-C", "radicals_formed": "[CH2]N + O=C(O)C[CH]O", "bond_dissociation_enthalpy_kcal_per_mol": 80.9}

CC(O[N+](=O)[O-])c1ccco1

{"bond": "C-H", "radicals_formed": "CC(O[N+](=O)[O-])c1[c]cco1 + [H] (hydrogen atom)", "bond_dissociation_enthalpy_kcal_per_mol": 120.6}
{"bond": "C-H", "radicals_formed": "CC(O[N+](=O)[O-])c1c[c]co1 + [H] (hydrogen atom)", "bond_dissociation_enthalpy_kcal_per_mol": 120.3}
{"bond": "C-H", "radicals_formed": "CC(O[N+](=O)[O-])c1cc[c]o1 + [H] (hydrogen atom)", "bond_dissociation_enthalpy_kcal_per_mol": 120.0}
{"bond": "C-H", "radicals_formed": "[CH2]C(O[N+](=O)[O-])c1ccco1 + [H] (hydrogen atom)", "bond_dissociation_enthalpy_kcal_per_mol": 103.7}
{"bond": "C-O", "radicals_formed": "C[CH]c1ccco1 + [O][N+](=O)[O-]", "bond_dissociation_enthalpy_kcal_per_mol": 67.9}
{"bond": "N-O", "radicals_formed": "CC([O])c1ccco1 + O=[N+][O-]", "bond_dissociation_enthalpy_kcal_per_mol": 42.6}